Tautomeric equilibria, computed (isolated molecules, 298.15 K, from a machine-learned potential, ±0.02 eV)

{"tautomer_a": "O=C(O)CC(=CBr)C1CC1", "tautomer_b": "OC(O)=CC(=CBr)C1CC1", "delta_h_a_to_b_ev": 0.935, "delta_g_a_to_b_ev": 0.954, "b_at_equilibrium": "<1"}